Enthalpies of isomers (calculated, isolated molecules, 298.15 K, ±0.9 kJ/mol)

C6H13ClSi

isomer: ΔH relative to the lowest isomer listed (kJ/mol)
[SiH3][C@H]1CC[C@H](Cl)CC1: 0
[SiH3][C@H]1CC[C@@H](Cl)CC1: 1

C14H21N

CC(C)CN(C)/C=C/Cc1ccccc1: 0
CC(C)CN(C)/C=C\Cc1ccccc1: 19

C8H9N

N#C/C=C\C=C\C1CC1: 0
N#C/C=C\C=C/C1CC1: 0
N#C/C=C/C=C/C1CC1: 2
N#C/C=C/C=C\C1CC1: 10

C4H8FNO

OCC/N=C/CF: 0
OCC/N=C\CF: 10

C9H18N4S

CC(C)(C)N1C[C@@H](S)[C@@](N)(NC#N)C1: 0
CC(C)(C)N1C[C@@H](S)[C@](N)(NC#N)C1: 4

C13H24S

CC(C)(C)[C@@H]1CCC[C@@H]2CCS[C@H]2C1: 0
CC(C)(C)[C@@H]1CCC[C@@H]2CCS[C@@H]2C1: 1
CC(C)(C)[C@@H]1CCC[C@H]2CCS[C@@H]2C1: 3
CC(C)(C)[C@@H]1CCC[C@H]2CCS[C@H]2C1: 8

C8H15NO

CC(=O)N[C@@H]1C[C@H]1C(C)C: 0
CC(=O)N[C@@H]1C[C@@H]1C(C)C: 3

C11H14NO2P

CP(C)[C@@H]1C(=O)OC[C@H]1c1ccncc1: 0
CP(C)[C@@H]1C(=O)OC[C@@H]1c1ccncc1: 4